Geometry, calculated (gas phase, Å, at the energy minimum)

52
C19H28N4O
H 2.121 -4.194 4.686
H 1.026 -5.033 1.890
H -3.879 3.722 -2.237
H -0.436 4.049 -4.226
C 0.777 0.271 -0.204
H -0.091 4.874 -1.800
C -0.312 1.033 -0.912
H -4.141 3.477 -4.783
C -0.129 2.384 -1.199
C -2.300 2.295 -2.139
C -1.080 4.768 -3.714
H 0.797 2.863 -0.913
C 2.000 -4.533 1.931
H 0.122 -0.553 4.812
H -2.609 2.630 -4.782
H -1.833 5.067 -1.718
N -1.416 0.368 -1.226
C -3.488 2.892 -2.833
H 2.857 -2.786 2.811
H 1.778 -0.518 2.994
C 1.240 -2.248 4.966
N 0.498 -1.027 -0.004
C -1.032 4.501 -2.205
C -1.149 3.051 -1.839
C 2.472 -4.220 0.517
H -3.097 5.481 -3.807
H -0.652 5.755 -3.895
H -0.072 -2.723 2.020
H -0.404 -1.340 -0.332
H 1.914 -2.957 -1.153
C -3.192 3.388 -4.252
H -4.253 2.118 -2.860
C 1.867 -3.262 2.758
H -2.416 5.047 -5.360
H 0.555 -3.666 -0.289
H 0.854 -2.452 5.964
C 1.405 -3.541 4.184
C -2.480 4.734 -4.316
H 2.531 -5.131 -0.080
C 0.795 -1.013 2.948
C 0.922 -2.261 2.086
H 3.482 -3.803 0.559
N 0.296 -1.385 4.266
H 0.443 -4.061 4.155
C 1.399 -1.944 0.668
H 2.227 -1.772 5.078
H 0.095 -0.310 2.497
H 2.361 -1.430 0.725
O 1.806 0.836 0.141
N -2.414 1.000 -1.839
H 2.691 -5.223 2.420
C 1.546 -3.217 -0.160
SMILES: O=C(N[C@@H]1CCC[C@@H]2CCNC[C@H]21)c1cc2c(nn1)CCCCC2

52
C19H28N4O
N -0.942 -0.285 1.194
H 0.646 -0.015 3.445
N -0.190 1.990 0.015
C -0.260 3.247 -4.874
C -1.443 3.171 -3.881
C -1.187 -1.166 3.444
H -2.034 0.773 -2.509
C -0.956 1.180 -0.703
H -1.827 -4.146 1.557
H 1.861 3.471 -5.028
C 0.240 -0.913 3.921
H 2.159 -1.908 3.917
H 2.992 -3.497 2.194
C -1.411 1.485 -1.986
H -0.620 5.395 -2.587
C -1.350 -0.130 -0.075
C 1.112 3.446 -4.234
H -1.828 -0.306 3.647
C -0.296 -2.631 1.566
H 2.276 4.676 -2.941
C 2.005 -3.604 1.734
H 2.156 -3.620 0.650
H 0.679 5.400 -1.404
N 0.015 -5.113 1.641
N 0.186 3.166 -0.491
H 1.983 -5.764 1.818
H 0.240 -0.715 4.994
H 1.534 -1.519 1.591
C -1.243 -1.488 1.954
C 0.248 4.839 -2.230
C 1.134 -2.103 3.595
H -0.256 -2.648 0.472
H 0.052 -5.182 0.631
H -0.228 2.319 -5.448
C 1.275 4.697 -3.374
C -1.039 2.697 -2.517
C -0.844 -3.991 2.004
H 1.318 -4.993 3.243
C 1.370 -4.928 2.153
H -1.603 -2.011 3.996
H 1.224 5.588 -4.003
H -2.258 -1.779 1.674
H -0.456 4.048 -5.590
C 1.128 -2.404 2.095
H 1.348 2.568 -3.629
C -0.220 3.515 -1.709
H -2.215 2.514 -4.278
H 0.789 -2.972 4.161
O -1.999 -0.955 -0.705
H -0.979 -4.024 3.088
H -1.895 4.159 -3.777
H -0.391 0.466 1.580
SMILES: O=C(N[C@@H]1CCC[C@H]2CCNC[C@H]21)c1cc2c(nn1)CCCCC2